Geometry and vibrations (computed, gas phase, Å, at the energy minimum):

**FC(F)(F)OC1(S)CCCC1, C6H9F3OS**

20
FC(F)(F)OC1(S)CCCC1 C6H9F3OS
C -0.65 -0.60 -0.78
H 1.09 1.22 -1.77
F 0.86 -1.10 3.13
F -1.01 -1.08 2.09
O 0.82 -0.20 1.18
C 0.31 -1.18 1.93
S 2.10 -1.23 -0.97
C -0.47 1.82 -0.37
C -1.49 0.66 -0.50
H 1.73 1.68 -0.18
C 0.90 1.20 -0.70
H -0.55 -0.77 -1.85
H 1.57 -2.44 -0.74
F 0.54 -2.41 1.45
H -2.20 0.83 -1.30
H -2.06 0.54 0.42
C 0.75 -0.26 -0.28
H -1.06 -1.51 -0.35
H -0.70 2.64 -1.04
H -0.47 2.20 0.65

Vibrational wavenumbers, cm⁻¹: 56, 79, 120, 162, 186, 208, 269, 291, 344, 375, 406, 460, 500, 575, 627, 642, 704, 744, 810, 814, 864, 887, 906, 965, 976, 998, 1034, 1061, 1075, 1182, 1185, 1206, 1235, 1247, 1268, 1277, 1306, 1326, 1336, 1347, 1365, 1485, 1499, 1503, 1526, 2720, 3069, 3077, 3079, 3087, 3116, 3130, 3136, 3145
Zero-point energy: 395 kJ/mol
Entropy at 298.15 K (vibrations below 60 cm^-1 counted as 60): 425.6 J/(mol K)
Rotational constants (GHz): 1.248, 0.893, 0.666

**FC(F)(F)O[C@]1(Sc2nccc3c2CS3)C[C@H](S)Cc2ncoc21, C14H11F3N2O2S3**

35
FC(F)(F)O[C@]1(Sc2nccc3c2CS3)C[C@H](S)Cc2ncoc21 C14H11F3N2O2S3
C -2.79 2.15 1.29
C 1.05 -1.60 -2.92
H -1.29 2.42 2.80
C -0.52 1.69 -0.28
H 1.78 -1.97 2.40
S 0.91 1.38 -1.27
H -2.28 0.30 -2.51
C 0.16 -1.30 1.20
C 0.23 -1.05 -0.13
S -4.09 1.55 -1.32
C -1.47 2.20 1.76
C -1.78 1.64 -0.84
H -2.27 2.04 -2.95
H 1.74 0.96 1.55
C 1.25 -1.04 2.17
F 1.77 -1.83 -4.00
H 2.96 -1.42 0.08
H 0.84 -0.66 3.10
H -3.63 2.32 1.95
C -2.90 1.85 -0.06
C -1.72 -1.76 0.36
F -0.02 -0.89 -3.27
N -1.11 -1.77 1.50
O 1.85 -0.97 -2.03
F 0.61 -2.77 -2.45
C 2.56 -0.40 0.11
H 3.31 0.27 -0.29
C 1.34 -0.37 -0.83
H 4.14 -1.06 2.46
C 2.22 -0.03 1.55
C -2.43 1.32 -2.16
O -0.99 -1.33 -0.69
N -0.38 1.98 1.03
H -2.73 -2.06 0.15
S 3.71 0.20 2.55

Vibrational wavenumbers, cm⁻¹: 18, 34, 49, 59, 70, 73, 96, 103, 126, 172, 177, 186, 200, 209, 232, 255, 261, 268, 304, 325, 335, 375, 396, 407, 434, 462, 474, 500, 513, 519, 567, 573, 598, 628, 639, 660, 691, 694, 705, 722, 749, 778, 800, 820, 836, 859, 872, 874, 895, 899, 936, 944, 955, 979, 1044, 1059, 1073, 1079, 1101, 1118, 1127, 1137, 1153, 1176, 1187, 1206, 1209, 1237, 1246, 1256, 1269, 1272, 1281, 1297, 1320, 1326, 1375, 1385, 1416, 1441, 1449, 1466, 1477, 1487, 1541, 1607, 1613, 1662, 2687, 3033, 3039, 3067, 3097, 3109, 3123, 3167, 3174, 3219, 3278
Zero-point energy: 624 kJ/mol
Entropy at 298.15 K (vibrations below 60 cm^-1 counted as 60): 633.0 J/(mol K)
Rotational constants (GHz): 0.252, 0.198, 0.142